Bond dissociation enthalpies, calculated (gas phase, 298.15 K, some bonds left out, from a machine-learned potential, ±0.02 eV):

C=CC1CCN(C=C)CC1:

bond: radicals formed, bond dissociation enthalpy (eV)
C-H: [CH]=CN1CCC(C=C)CC1 + [H], 4.868
C-H: [CH]=CC1CCN(C=C)CC1 + [H], 4.816
C-H: C=[C]C1CCN(C=C)CC1 + [H], 4.685
C-H: C=[C]N1CCC(C=C)CC1 + [H], 4.628
C-H: C=CC1[CH]CN(C=C)CC1 + [H], 4.378
C-C: [CH]=C + C=CN1CC[CH]CC1, 4.351
C-N: C=CC1CC[N]CC1 + [CH]=C, 4.210
C-H: C=CC1C[CH]N(C=C)CC1 + [H], 3.951
C-H: C=C[C]1CCN(C=C)CC1 + [H], 3.648

N#Cc1c[nH]c2cc(S)ccc12:

C-C: [C]#N + Sc1ccc2[c]c[nH]c2c1, 6.192
C-H: N#Cc1[c][nH]c2cc(S)ccc12 + [H], 5.238
C-H: N#Cc1c[nH]c2cc(S)c[c]c12 + [H], 4.959
C-H: N#Cc1c[nH]c2[c]c(S)ccc12 + [H], 4.956
C-H: N#Cc1c[nH]c2cc(S)[c]cc12 + [H], 4.919
N-H: N#CC1=C[N]c2cc(S)ccc21 + [H], 3.942
C-S: N#Cc1c[nH]c2c[c]ccc12 + [SH], 3.804
S-H: N#Cc1c[nH]c2cc([S])ccc12 + [H], 3.430

NC(=O)C1CN(Br)CCO1:

N-H: [NH]C(=O)C1CN(Br)CCO1 + [H], 5.052
C-N: [NH2] + O=[C]C1CN(Br)CCO1, 4.453
C-H: NC(=O)C1CN(Br)C[CH]O1 + [H], 4.252
C-H: NC(=O)[C]1CN(Br)CCO1 + [H], 3.919
C-C: N[C]=O + BrN1C[CH]OCC1, 3.760
Br-N: NC(=O)C1C[N]CCO1 + [Br], 2.090